Calculated tautomers (gas phase, 298.15 K, ±1.4 to 3 kJ/mol)

{"tautomer_a": "C#Cc1ccc2nc(C(C)(C)C)[nH]c2c1", "tautomer_b": "C#Cc1ccc2[nH]c(C(C)(C)C)nc2c1", "delta_h_a_to_b_kj_per_mol": 0.8, "delta_g_a_to_b_kj_per_mol": 0.5}
{"tautomer_a": "CSCC=CC(=O)C[N+](=O)[O-]", "tautomer_b": "CSCC=CC(=O)C=[N+]([O-])O", "delta_h_a_to_b_kj_per_mol": 15.4, "delta_g_a_to_b_kj_per_mol": 18.6}
{"tautomer_a": "CSCC=CC(=O)C[N+](=O)[O-]", "tautomer_b": "CSCC=CC(O)=C=[N+]([O-])O", "delta_h_a_to_b_kj_per_mol": 193.1, "delta_g_a_to_b_kj_per_mol": 193.0}
{"tautomer_a": "CSCC=CC(=O)C[N+](=O)[O-]", "tautomer_b": "CSCC=CC(O)=C[N+](=O)[O-]", "delta_h_a_to_b_kj_per_mol": -8.7, "delta_g_a_to_b_kj_per_mol": -5.2}
{"tautomer_a": "CSCC(=O)CP(=O)(O)O", "tautomer_b": "CSCC(O)=CP(=O)(O)O", "delta_h_a_to_b_kj_per_mol": 19.1, "delta_g_a_to_b_kj_per_mol": 20.4}
{"tautomer_a": "CSCC(=O)CP(=O)(O)O", "tautomer_b": "CSC=C(O)CP(=O)(O)O", "delta_h_a_to_b_kj_per_mol": 33.0, "delta_g_a_to_b_kj_per_mol": 33.5}
{"tautomer_a": "NCSC(=O)CBr", "tautomer_b": "NCSC(O)=CBr", "delta_h_a_to_b_kj_per_mol": 66.4, "delta_g_a_to_b_kj_per_mol": 66.9}
{"tautomer_a": "O=C(O)C1NCC1Cl", "tautomer_b": "OC(O)=C1NCC1Cl", "delta_h_a_to_b_kj_per_mol": 109.9, "delta_g_a_to_b_kj_per_mol": 106.6}
{"tautomer_a": "O=CCC(CC1CO1)c1ccc([N+](=O)[O-])cc1", "tautomer_b": "O=[N+]([O-])c1ccc(C(C=CO)CC2CO2)cc1", "delta_h_a_to_b_kj_per_mol": 28.5, "delta_g_a_to_b_kj_per_mol": 30.1}